Enthalpies of homolysis of O=C1OCC(c2ccccc2)C1C(F)(F)F, calculated (gas phase, 298.15 K, from a machine-learned potential, ±0.6 kcal/mol)

| bond | radicals formed | enthalpy of homolysis (kcal/mol) |
| --- | --- | --- |
| C-H | O=C1OC[C](c2ccccc2)C1C(F)(F)F + [H] | 87.2 |
| C-C | O=C1[CH]C(c2ccccc2)CO1 + F[C](F)F | 91.5 |
| C-H | O=C1OCC(c2ccccc2)[C]1C(F)(F)F + [H] | 97.3 |
| C-H | O=C1O[CH]C(c2ccccc2)C1C(F)(F)F + [H] | 98.1 |
| C-C | O=C1OC[CH]C1C(F)(F)F + [c]1ccccc1 | 101.8 |
| C-H | O=C1OCC(c2[c]cccc2)C1C(F)(F)F + [H] | 111.9 |
| C-H | O=C1OCC(c2c[c]ccc2)C1C(F)(F)F + [H] | 113.0 |
| C-H | O=C1OCC(c2cc[c]cc2)C1C(F)(F)F + [H] | 113.3 |
| C-F | O=C1OCC(c2ccccc2)C1[C](F)F + [F] | 126.2 |